## Conformers, computed (isolated molecules, atoms numbered as in the SMILES, hydrogens last, ±0.4 kJ/mol)

### C=C(C)CN(C)/C=C/C(F)(F)F

{"conformer": "1", "shape": "C1-C2-C4-N5 -120°; C2-C4-N5-C6 62°; C4-N5-C7-C8 159°; C7-C8-C9-F10 126°", "relative_energy_kj_per_mol": 0.0}
{"conformer": "2", "shape": "C1-C2-C4-N5 9°; C2-C4-N5-C6 76°; C4-N5-C7-C8 163°; C7-C8-C9-F10 123°", "relative_energy_kj_per_mol": 1.9}
{"conformer": "3", "shape": "C1-C2-C4-N5 -5°; C2-C4-N5-C6 -84°; C4-N5-C7-C8 1°; C7-C8-C9-F10 122°", "relative_energy_kj_per_mol": 5.2}
{"conformer": "4", "shape": "C1-C2-C4-N5 116°; C2-C4-N5-C6 -68°; C4-N5-C7-C8 2°; C7-C8-C9-F10 -121°", "relative_energy_kj_per_mol": 6.9}
{"conformer": "5", "shape": "C1-C2-C4-N5 137°; C2-C4-N5-C6 100°; C4-N5-C7-C8 -1°; C7-C8-C9-F10 -3°", "relative_energy_kj_per_mol": 8.2}

### C=C(C)CN(C)/C=C\C(F)(F)F

{"conformer": "1", "shape": "C1-C2-C4-N5 -122°; C2-C4-N5-C6 65°; C4-N5-C7-C8 161°; C7-C8-C9-F10 -166°", "relative_energy_kj_per_mol": 0.0}
{"conformer": "2", "shape": "C1-C2-C4-N5 -9°; C2-C4-N5-C6 -79°; C4-N5-C7-C8 -163°; C7-C8-C9-F10 165°", "relative_energy_kj_per_mol": 1.5}
{"conformer": "3", "shape": "C1-C2-C4-N5 -125°; C2-C4-N5-C6 67°; C4-N5-C7-C8 -168°; C7-C8-C9-F10 171°", "relative_energy_kj_per_mol": 2.6}
{"conformer": "4", "shape": "C1-C2-C4-N5 -7°; C2-C4-N5-C6 -80°; C4-N5-C7-C8 176°; C7-C8-C9-F10 -45°", "relative_energy_kj_per_mol": 3.5}

### N#C[C@@H]1C(=O)OC[C@@H]1c1ccc([N+](=O)[O-])cc1

{"conformer": "1", "shape": "C7-C8-C9-C10 150°; C11-C12-N13-O14 -1°", "relative_energy_kj_per_mol": 0.0}
{"conformer": "2", "shape": "C7-C8-C9-C10 -180°; C11-C12-N13-O14 0°", "relative_energy_kj_per_mol": 4.6}

### N#C[C@@H]1C(=O)OC[C@H]1c1ccc([N+](=O)[O-])cc1

{"conformer": "1", "shape": "C7-C8-C9-C10 54°; C11-C12-N13-O14 180°", "relative_energy_kj_per_mol": 0.0}
{"conformer": "2", "shape": "C7-C8-C9-C10 119°; C11-C12-N13-O14 -1°", "relative_energy_kj_per_mol": 2.9}

### COC(=O)c1occ2c1COC[C@@H]2NO

{"conformer": "1", "shape": "C1-O2-C3-O4 0°; O2-C3-C5-O6 -1°; C12-C13-N14-O15 57°; C13-N14-O15-H26 126°", "relative_energy_kj_per_mol": 0.0}
{"conformer": "2", "shape": "C1-O2-C3-O4 0°; O2-C3-C5-O6 -1°; C12-C13-N14-O15 -174°; C13-N14-O15-H26 -126°", "relative_energy_kj_per_mol": 0.4}
{"conformer": "3", "shape": "C1-O2-C3-O4 0°; O2-C3-C5-O6 179°; C12-C13-N14-O15 57°; C13-N14-O15-H26 126°", "relative_energy_kj_per_mol": 2.1}
{"conformer": "4", "shape": "C1-O2-C3-O4 0°; O2-C3-C5-O6 179°; C12-C13-N14-O15 -174°; C13-N14-O15-H26 -126°", "relative_energy_kj_per_mol": 2.9}
{"conformer": "5", "shape": "C1-O2-C3-O4 0°; O2-C3-C5-O6 2°; C12-C13-N14-O15 55°; C13-N14-O15-H26 125°", "relative_energy_kj_per_mol": 5.0}

### C#CCC(C)C

{"conformer": "1", "shape": "C2-C3-C4-C5 -174°", "relative_energy_kj_per_mol": 0.0}
{"conformer": "2", "shape": "C2-C3-C4-C5 -62°", "relative_energy_kj_per_mol": 0.4}